Calculated proton affinities (isolated molecules, 298.15 K, machine-learned potential, ±0.5 kcal/mol):

N#Cc1cnc(Cc2ccccc2)cn1:

ion formed: atom | proton affinity (kcal/mol)
N#Cc1c[nH+]c(Cc2ccccc2)cn1: N | 209.7
N#Cc1cnc(Cc2ccccc2)c[nH+]1: N | 204.5
[NH+]#Cc1cnc(Cc2ccccc2)cn1: N | 190.5

N#Cc1cnc(Cl)cn1:

N#Cc1cnc(Cl)c[nH+]1: N | 192.0
N#Cc1c[nH+]c(Cl)cn1: N | 192.0
[NH+]#Cc1cnc(Cl)cn1: N | 183.9

N#Cc1cnc(N)cn1:

N#Cc1cnc(N)c[nH+]1: N | 204.6
N#Cc1c[nH+]c(N)cn1: N | 203.5
[NH+]#Cc1cnc(N)cn1: N | 197.1
N#Cc1cnc([NH3+])cn1: N | 188.8

N#Cc1cnc(S)cn1:

N#Cc1cnc(S)c[nH+]1: N | 198.0
N#Cc1c[nH+]c(S)cn1: N | 197.4
[NH+]#Cc1cnc(S)cn1: N | 189.2
N#Cc1cnc([SH2+])cn1: S | 169.8